Electron affinities of radicals, calculated (isolated molecules, 298.15 K, machine-learned potential, ±0.6 kcal/mol)

radical: anion, electron affinity (kcal/mol)
- O=C([CH]C=CCCO)c1nc(B(O)O)c2sc(Br)nc2n1: O=C([CH-]C=CCCO)c1nc(B(O)O)c2sc(Br)nc2n1, 51.6
- [O]B(O)c1nc(C(=O)CC=CCCO)nc2nc(Br)sc12: O=C(CC=CCCO)c1nc(B([O-])O)c2sc(Br)nc2n1, 101.2
- CSCC([O])=Cc1ccc(C#N)cc1: CSCC([O-])=Cc1ccc(C#N)cc1, 64.1
- CC(C)C1C[CH]C(=O)C(N)C1: CC(C)C1C[CH-]C(=O)C(N)C1, 41.9
- CC(C)C1CCC(=O)[C](N)C1: CC(C)C1CCC(=O)[C-](N)C1, 24.3
- CC(C)C1CCC(=O)C([NH])C1: CC(C)C1CCC(=O)C([NH-])C1, 32.4
- [CH2]C(=O)c1ncc(C(N)=O)cn1: [CH2-]C(=O)c1ncc(C(N)=O)cn1, 51.8
- CC(=O)c1ncc(C([NH])=O)cn1: CC(=O)c1ncc(C([NH-])=O)cn1, 85.6
- [O]C(=O)CCO[N+](=O)[O-]: O=C([O-])CCO[N+](=O)[O-], 91.6
- [CH2]C(=O)Nc1cccc(C(=O)O)c1CN: [CH2-]C(=O)Nc1cccc(C(=O)O)c1CN, 45.8
- CC(=O)[N]c1cccc(C(=O)O)c1CN: CC(=O)[N-]c1cccc(C(=O)O)c1CN, 74.6
- CC(=O)Nc1cccc(C([O])=O)c1CN: CC(=O)Nc1cccc(C(=O)[O-])c1CN, 89.0